# Computed isomers (isolated molecules, 298.15 K)

## C13H21N5O2 (±0.3 kcal/mol)

isomer: relative enthalpy (kcal/mol)
- CN(C)[C@@H]1C[C@H](C(=O)N[C@H]2CCCc3n[nH]nc32)CO1: 0.0
- CN(C)[C@@H]1C[C@@H](C(=O)N[C@H]2CCCc3n[nH]nc32)CO1: 1.8
- CN(C)[C@@H]1C[C@@H](C(=O)N[C@@H]2CCCc3n[nH]nc32)CO1: 2.0
- CN(C)[C@@H]1C[C@H](C(=O)N[C@@H]2CCCc3n[nH]nc32)CO1: 2.1

## C8H7NO2 (±0.2 kcal/mol)

- CC#C/C(O)=C/C(=O)CC#N: 0.0
- CC#C/C(O)=C\C(=O)CC#N: 8.8

## C4H7BrO (±0.3 kcal/mol)

- Br[C@@H]1CCCO1: 0.0
- C=CC[C@@H](O)Br: 8.0
- C/C(Br)=C/CO: 10.9
- O[C@@H]1CC[C@H]1Br: 12.0
- CO/C(C)=C/Br: 17.3
- CO/C=C(/C)Br: 19.7
- CC[C@@H]1O[C@H]1Br: 21.3
- CO[C@@H]1C[C@H]1Br: 31.0

## C12H13FOS (±0.7 kcal/mol)

- C[S@@](=O)[C@H]1CCC=C1c1ccc(F)cc1: 0.0
- C=C[C@@H](CF)S/C=C\Oc1ccccc1: 18.6
- C=C[C@@H](S/C=C/F)c1ccc(OC)cc1: 20.1
- C[S@@](=O)[C@@H]1C[C@H]1/C=C/c1ccc(F)cc1: 23.5

## C12H16F3N2O3P (±0.3 kcal/mol)

- COc1cc(C)c(NC(F)(F)F)c(O)c1/C=N/OP(C)C: 0.0
- COc1cc(C)c(NC(F)(F)F)c(O)c1/C=N\OP(C)C: 4.4

## C4H6O5S (±0.2 kcal/mol)

- O=CC/C=C\OS(=O)(=O)O: 0.0
- O=CC/C=C/OS(=O)(=O)O: 3.2